## Reaction thermochemistry (calculated, isolated molecules, 298.15 K, from a machine-learned potential, ±3 kJ/mol)

reaction: type; ΔH (kJ/mol)
- C=CCNC(Br)C(Br)OC -> C=CCNC=COC + BrBr: reverse of the addition of bromine to the C=C bond; 141.4